# Geometry, calculated (isolated molecules, Å, at the energy minimum)

30
C8H18N2O2
H -0.80 -0.14 -2.35
H -1.65 1.47 3.19
C 0.10 0.70 1.28
H -0.24 0.73 3.95
C -2.11 -0.45 1.30
C -0.13 -1.53 2.38
H 0.91 -0.27 -4.70
H 0.04 -1.48 -4.07
C 0.04 0.21 -2.95
C -0.82 -0.20 2.08
H 3.33 0.28 -2.53
H 0.79 -1.36 2.95
H 1.50 -0.99 -1.94
O 1.59 1.89 -0.57
C 1.34 0.07 -2.14
C 1.16 0.79 -0.81
H -1.80 -0.09 4.00
H -2.80 -1.06 1.89
H 0.12 -2.05 1.46
H -0.37 1.67 1.08
H -1.91 -0.97 0.36
N 2.45 0.59 -2.92
H -2.61 0.49 1.06
C -1.14 0.52 3.38
H -0.78 -2.17 2.97
O 0.41 0.06 0.03
H 2.45 1.60 -2.85
H -0.12 1.28 -3.14
N 0.04 -0.48 -4.22
H 1.03 0.89 1.82

Structure: CC(C)(C)COC(=O)[C@H](N)CN

34
C12H10BrN7O3S
H -2.58 -2.87 -1.56
C 0.93 -0.57 1.85
H -3.58 -3.52 -2.85
C -2.85 -2.76 -2.61
O -1.52 -0.47 0.21
H -3.31 -1.77 -2.74
N 0.41 -2.26 -4.21
H -1.79 -3.46 -4.32
O -0.59 0.81 2.99
C 0.34 0.76 2.20
N -1.70 -2.95 -3.46
H -0.32 2.58 3.87
N 0.37 3.28 3.62
C 0.99 1.98 1.67
C 1.43 1.04 -0.56
C 1.62 2.06 0.43
C 2.38 4.13 0.91
H 1.98 -0.61 1.58
C 0.67 -0.69 -2.38
H -1.72 -1.15 2.01
Br 0.88 -3.03 0.29
N -1.33 -1.53 1.16
C 1.03 3.16 2.46
H 2.99 4.97 0.63
S 1.57 -1.22 -3.73
N -0.50 -1.29 -2.31
C 0.07 -1.67 1.39
N 2.33 3.13 0.03
O 0.50 -1.66 2.70
H 0.43 4.15 4.10
C 1.12 0.25 -1.42
H -1.41 -0.90 -0.66
C -0.60 -2.17 -3.35
N 1.76 4.22 2.07

Structure: CNc1nsc(C#Cc2ncnc(N)c2C(=O)[C@H]2O[C@@]2(Br)NO)n1

34
C13H20Si
C 0.13 0.11 2.73
H -2.00 1.02 -0.32
H 0.80 2.42 -2.00
C -0.77 -1.00 2.14
C 0.32 -1.26 1.08
C 1.06 3.14 1.12
H 2.08 1.33 -1.45
H 1.60 -2.62 -3.17
C 0.78 -2.37 -2.51
H -1.06 -1.83 2.78
C -1.52 1.82 0.23
H 0.78 4.05 0.59
H -2.14 -1.48 -0.15
H 0.77 -0.28 3.52
C 1.03 -2.02 -1.19
H -0.36 1.01 3.09
Si 0.34 1.63 0.29
C -1.32 -1.72 -0.80
H -2.60 -2.09 -2.49
H -1.77 2.76 -0.27
H -0.73 -2.66 -4.01
C -0.01 -1.68 -0.32
C -1.58 -2.07 -2.13
H 2.05 -2.01 -0.82
C 1.00 1.49 -1.45
H -1.96 1.86 1.23
H 2.15 3.10 1.14
H 1.96 0.22 1.44
C 0.87 0.17 1.36
C -0.53 -2.39 -2.99
H 1.04 -1.98 1.49
H 0.71 3.24 2.15
H 0.54 0.67 -1.99
H -1.66 -0.57 1.69

Structure: C[Si](C)(C)[C@H]1CC[C@H]1c1ccccc1

34
C13H20Si
H 1.34 -3.28 -2.12
H 1.24 2.11 -1.78
H 1.78 -0.06 -2.89
H -2.00 -3.32 -0.96
C -0.26 0.92 -0.76
C -1.40 1.90 1.26
C -0.18 3.10 2.96
C -0.23 1.68 0.53
H 1.89 2.03 0.50
H -0.49 -3.05 1.76
C -1.64 -2.32 -1.21
C 0.80 0.08 -2.43
H 0.05 -0.41 -3.04
H 1.93 3.27 2.62
H -0.16 3.64 3.89
H 1.61 -0.12 -0.42
C 0.66 -0.33 -0.93
H -1.60 -2.25 -2.30
C 0.38 1.50 -2.04
H -2.38 -1.61 -0.86
C -0.13 -2.08 1.43
C 0.97 2.19 1.04
Si 0.04 -2.02 -0.43
C 1.00 2.89 2.24
C -1.38 2.60 2.46
H -0.27 2.06 -2.71
H -2.34 1.52 0.88
H -0.82 -1.32 1.78
H 0.83 -1.90 1.91
H -2.30 2.76 3.01
H -1.30 0.64 -0.97
H 2.23 -3.18 -0.59
H 0.89 -4.32 -0.77
C 1.24 -3.32 -1.03

Structure: C[Si](C)(C)[C@H]1CC[C@@H]1c1ccccc1